Enthalpies of isomers, computed (isolated molecules, 298.15 K)

**C9H5F3N2O (±0.7 kcal/mol)**

isomer: relative enthalpy (kcal/mol)
FC(F)(F)Oc1ncc2ccccc2n1: 0.0
OC(F)(F)c1c(F)ccc2nccnc12: 9.4
FC(F)(F)Oc1ccc2nnccc2c1: 29.5

**C7H14N4S (±0.5 kcal/mol)**

CSc1nc(N)nn1C(C)(C)C: 0.0
CN(C)CNc1nscc1CN: 17.7
CC(C)[C@@](C)(CS)n1ncnn1: 26.6

**C11H22NO4P (±0.3 kcal/mol)**

CC(C)[C@@]1([P@](C)C[N+](=O)[O-])C[C@H](CCO)CO1: 0.0
CC(C)[C@@]1([P@](C)C[N+](=O)[O-])C[C@@H](CCO)CO1: 0.7
CC(C)[C@@]1([P@@](C)C[N+](=O)[O-])C[C@@H](CCO)CO1: 1.0
CC(C)[C@@]1([P@@](C)C[N+](=O)[O-])C[C@H](CCO)CO1: 1.5

**C5H7N3O (±0.19 kcal/mol)**

CC(=O)N/C=C\C=[N+]=[N-]: 0.0
CC(=O)N/C=C/C=[N+]=[N-]: 0.3

**C7H14N2O3 (±0.5 kcal/mol)**

CC(=O)NC[C@@H](C)OC(=O)CN: 0.0
CC(=O)NCC(=O)OCN(C)C: 11.0
COC(=O)N1CCO[C@@H](CN)C1: 21.0
COCC/C(=N\CC(N)=O)OC: 31.2

**C19H28N4 (±0.3 kcal/mol)**

C(=N\c1ccnnc1)/[C@@]12CCCC[C@@H]1CC[C@H]1CCNCC[C@H]12: 0.0
C(=N\c1ccnnc1)/[C@@]12CCCC[C@@H]1CC[C@@H]1CCNCC[C@H]12: 2.6
C(=N/c1ccnnc1)/[C@@]12CCCC[C@@H]1CC[C@H]1CCNCC[C@@H]12: 3.6
C(=N/c1ccnnc1)/[C@@]12CCCC[C@H]1CC[C@H]1CCNCC[C@H]12: 8.9